## Geometry, computed (isolated molecules, Å, at the energy minimum)

48
C15H30N2O
C 0.683 1.286 -0.527
H 2.833 -0.820 -2.221
H -0.642 -2.906 2.282
C -0.535 2.168 1.006
H 2.414 -0.907 -0.501
H -2.411 2.872 1.795
C 1.194 1.215 -2.934
H 1.475 2.047 -0.517
H 0.084 -1.460 -1.083
H -0.656 3.013 -1.076
C 1.094 0.352 -1.674
H -1.628 -0.449 -0.065
H 2.297 -2.608 1.769
H -0.213 -0.214 2.613
H 1.514 0.608 -3.783
C -1.619 -0.415 1.023
N 1.726 1.229 1.757
N 0.603 -1.541 1.195
C -0.649 2.072 -0.528
C 1.781 -1.689 2.042
O -1.126 -0.368 -2.361
C -1.953 -1.454 -2.699
H -1.530 -2.030 -3.528
C 2.466 -0.249 -1.366
H 2.454 -0.851 1.907
C 0.159 -0.815 -1.962
H 3.186 0.542 -1.153
C -0.167 -0.321 1.508
H 1.509 -1.756 3.109
H 0.234 1.665 -3.183
C -0.168 -2.772 1.296
H -3.079 0.393 2.403
H -0.939 -2.828 0.531
C 0.497 0.987 1.005
H 1.538 1.179 2.753
C -2.520 0.727 1.528
H 0.007 3.077 1.278
H 0.512 -3.607 1.138
C -1.755 2.003 1.879
H -1.429 1.966 2.923
H -3.261 0.944 0.758
H -2.054 -1.347 1.371
H -2.092 -2.128 -1.846
H 0.597 -1.407 -2.779
H -2.918 -1.053 -2.998
H -1.487 1.468 -0.858
H 2.045 2.173 1.572
H 1.927 2.012 -2.793

Structure: COCC(C)(C)[C@H]1C[C@H]2CCC[C@@H](N(C)C)[C@]21N

30
C7H12N8O3
H -2.090 -1.440 1.019
C 0.088 1.056 -0.571
H 0.175 -2.920 0.394
C 1.850 -0.144 1.881
H -1.177 -2.183 2.176
N 1.637 -1.917 -0.633
N -0.352 -2.196 -2.524
H -1.213 2.536 -1.335
H 2.303 -2.201 0.070
N -2.427 -1.853 -2.488
H -0.920 0.961 1.167
H 1.860 -0.987 -0.965
O -0.824 3.011 0.594
C -0.686 -1.953 -1.257
H 0.565 -2.353 -2.907
N -1.982 -1.740 -1.205
H 1.009 2.750 1.563
N -1.331 -1.313 1.684
H 0.709 4.372 0.894
H 0.444 3.090 -1.053
N -1.454 -2.123 -3.287
O 0.910 -1.013 2.001
N -0.350 0.405 0.543
C 0.247 3.513 1.385
O 0.737 0.565 -1.474
H -0.182 3.826 2.332
N 2.700 0.643 1.793
C -0.160 -0.935 0.958
C 0.288 -1.962 -0.121
C -0.377 2.504 -0.636

Structure: COCC(=O)N[C@](N)(OC#N)[C@H](N)c1nnn[nH]1

30
C7H12N8O3
H -2.204 0.654 -1.609
C 0.636 0.408 -2.007
H 0.521 -0.636 1.231
N 2.992 1.207 1.940
H -2.420 0.660 2.001
H -0.642 -1.249 4.586
N -1.830 -0.146 -2.097
N -0.500 -1.617 -2.923
H -2.175 -0.391 4.317
O -0.800 -0.388 2.766
H -0.678 0.528 4.618
C -1.096 -0.366 4.150
N -1.792 -2.031 -3.032
N 1.702 0.226 -2.980
N -2.598 -1.155 -2.537
C -0.548 -0.442 -2.334
H -1.084 1.656 2.603
O 2.133 1.131 -0.355
N 0.237 -0.075 0.437
H 1.474 -0.519 -3.624
N 1.962 -1.183 -0.582
H 0.323 1.446 -1.946
C 2.600 1.148 0.849
H 2.611 -1.160 -1.360
C -1.332 0.719 2.092
H 1.355 -1.986 -0.698
O -1.164 1.656 -0.090
H 1.869 1.071 -3.502
C -0.748 0.823 0.700
C 1.197 0.013 -0.614

Structure: COCC(=O)N[C@](N)(OC#N)[C@@H](N)c1nnn[nH]1

19
C7H11Cl
C 1.146 1.058 0.330
H 0.490 0.347 2.303
H 1.754 -0.619 1.544
H 0.108 -1.551 -1.516
H -1.755 0.569 1.201
C 1.159 0.278 -0.977
C -1.422 -0.032 -0.929
C 0.847 -0.043 1.350
H -2.121 -0.551 -1.580
H 2.080 1.586 0.511
C -0.196 -0.926 0.658
H 0.341 1.795 0.304
H 2.087 -0.284 -1.066
H -1.414 1.020 -1.206
C -1.615 -0.315 0.579
H -0.161 -1.959 0.995
C -0.019 -0.679 -0.879
H -2.411 -1.022 0.801
Cl 1.103 1.329 -2.424

Structure: Cl[C@H]1CC[C@H]2CC[C@H]21